## Geometry and vibrations of C=C[C@H]1CCC[C@H]1NC, C8H15N (computed, isolated molecules, Å, at the energy minimum)

Frequencies (harmonic, cm-1): 72, 82, 110, 149, 207, 225, 252, 316, 374, 456, 529, 589, 684, 709, 782, 824, 859, 879, 912, 940, 955, 990, 1016, 1030, 1035, 1064, 1068, 1137, 1147, 1155, 1191, 1216, 1229, 1266, 1293, 1299, 1317, 1328, 1338, 1346, 1389, 1399, 1458, 1461, 1486, 1490, 1498, 1506, 1517, 1527, 1690, 2946, 2964, 3007, 3050, 3062, 3073, 3079, 3100, 3110, 3124, 3126, 3128, 3154, 3241, 3519
Zero-point energy: 137.9 kcal/mol
Entropy at 298.15 K (vibrations below 60 cm^-1 counted as 60): 402.1 J/(mol K)
Rotational constants (GHz): 2.041, 1.443, 1.008

24
C8H15N
C 0.7601 -1.0958 1.0510
H -0.1293 -1.0324 1.6750
C 1.0433 0.2675 0.4148
N -1.2418 0.3954 -0.4550
H -2.1624 -0.1877 -2.2422
C 0.1556 0.2584 -0.8402
H 0.2432 0.5978 3.0845
H 0.3707 2.4389 3.0748
H 1.0899 2.4277 0.7819
H -1.7986 1.5394 -2.1753
H -0.4414 -2.5769 0.0033
H 2.0751 0.2713 0.0449
H 1.3734 -1.1373 -1.9208
H -1.3241 1.1363 0.2295
C 0.4949 -2.0432 -0.1409
C 0.4696 1.5043 2.5414
H 1.2803 -2.7901 -0.2461
H -0.3442 -1.4632 -2.0957
C 0.4196 -1.1413 -1.3903
H 1.5855 -1.4281 1.6793
C -2.1195 0.6747 -1.5787
H -3.1278 0.8600 -1.2139
C 0.8679 1.4824 1.2693
H 0.4598 1.0419 -1.5508